Calculated conformers (isolated molecules, atoms numbered as in the SMILES, hydrogens last, machine-learned potential, ±0.4 kJ/mol)

C=C[C@H]1C[C@H]2[C@@H](CCS1)CC[C@](F)(OC)C[C@@H]2B(O)OC(N)=O

conformer: shape, ΔE (kJ/mol)
1: C1-C2-C3-C4 119°; C11-C12-O14-C15 52°; C16-C17-B18-O19 49°; C17-B18-O19-H46 179°; C17-B18-O20-C21 -179°; hydrogen bond O19-H···O23 1.87 Å, 0.00
2: C1-C2-C3-C4 -145°; C11-C12-O14-C15 -179°; C16-C17-B18-O19 -49°; C17-B18-O19-H46 -180°; C17-B18-O20-C21 179°; hydrogen bond O19-H···O23 1.83 Å, 3.18
3: C1-C2-C3-C4 -117°; C11-C12-O14-C15 -179°; C16-C17-B18-O19 -58°; C17-B18-O19-H46 178°; C17-B18-O20-C21 -180°; hydrogen bond O19-H···O23 1.83 Å, 6.79
4: C1-C2-C3-C4 118°; C11-C12-O14-C15 176°; C16-C17-B18-O19 -121°; C17-B18-O19-H46 -179°; C17-B18-O20-C21 179°; hydrogen bond O19-H···O23 1.83 Å, 7.58
5: C1-C2-C3-C4 -9°; C11-C12-O14-C15 176°; C16-C17-B18-O19 -50°; C17-B18-O19-H46 -178°; C17-B18-O20-C21 175°; hydrogen bond O19-H···O23 1.81 Å, 9.33

CC(C)(C)/C=C\C(=O)OCN

1: C1-C2-C5-C6 62°; C5-C6-C7-O8 -1°; C6-C7-O9-C10 -180°; C7-O9-C10-N11 -180°; O9-C10-N11-H25 -61°, 0.00
2: C1-C2-C5-C6 -85°; C5-C6-C7-O8 -129°; C6-C7-O9-C10 -179°; C7-O9-C10-N11 -178°; O9-C10-N11-H25 -60°, 8.74

C[C@H](C[Si](C)(C)C)OC(=O)C[N+](=O)[O-]

1: C1-C2-C3-Si4 172°; C2-C3-Si4-C5 54°; C1-C2-O8-C9 -107°; C2-O8-C9-O10 -1°; O8-C9-C11-N12 -10°, 0.00
2: C1-C2-C3-Si4 66°; C2-C3-Si4-C5 157°; C1-C2-O8-C9 -156°; C2-O8-C9-O10 2°; O8-C9-C11-N12 12°, 0.69
3: C1-C2-C3-Si4 79°; C2-C3-Si4-C5 -68°; C1-C2-O8-C9 -158°; C2-O8-C9-O10 1°; O8-C9-C11-N12 180°, 2.07
4: C1-C2-C3-Si4 174°; C2-C3-Si4-C5 -61°; C1-C2-O8-C9 -93°; C2-O8-C9-O10 0°; O8-C9-C11-N12 171°, 2.16
5: C1-C2-C3-Si4 173°; C2-C3-Si4-C5 57°; C1-C2-O8-C9 -85°; C2-O8-C9-O10 0°; O8-C9-C11-N12 179°, 2.18

Cc1ccc(C[C@H](N=O)C(F)(F)F)cc1

1: C4-C5-C6-C7 -84°; C5-C6-C7-N8 -73°; C6-C7-N8-O9 105°; C6-C7-C10-F11 173°, 0.00
2: C4-C5-C6-C7 76°; C5-C6-C7-N8 -179°; C6-C7-N8-O9 90°; C6-C7-C10-F11 -74°, 3.75
3: C4-C5-C6-C7 -74°; C5-C6-C7-N8 -78°; C6-C7-N8-O9 -3°; C6-C7-C10-F11 -60°, 3.97
4: C4-C5-C6-C7 -108°; C5-C6-C7-N8 -155°; C6-C7-N8-O9 44°; C6-C7-C10-F11 -56°, 6.61